Conformers of O=C(Nc1ccccc1)[C@@H]1NC[C@H]2CCCc3cncnc3[C@@H]2N1, calculated (isolated molecules, atoms numbered as in the SMILES, hydrogens last, from a machine-learned potential, ±0.004 eV)

{"conformer": "1", "shape": "O1-C2-N3-C4 -1°; C2-N3-C4-C5 -4°; O1-C2-C10-N11 -36°; C2 on C10 equatorial; C14 on C13 equatorial; C22 on C23 equatorial; hydrogen bond N3-H···N24 2.12 Å", "relative_energy_ev": 0.000}
{"conformer": "2", "shape": "O1-C2-N3-C4 0°; C2-N3-C4-C5 -176°; O1-C2-C10-N11 157°; C2 on C10 equatorial; C14 on C13 equatorial; C22 on C23 equatorial; hydrogen bond N3-H···N11 2.14 Å", "relative_energy_ev": 0.084}
{"conformer": "3", "shape": "O1-C2-N3-C4 1°; C2-N3-C4-C5 -175°; O1-C2-C10-N11 137°; C2 on C10 equatorial; C14 on C13 equatorial; C22 on C23 equatorial", "relative_energy_ev": 0.141}
{"conformer": "4", "shape": "O1-C2-N3-C4 1°; C2-N3-C4-C5 1°; O1-C2-C10-N11 133°; C2 on C10 equatorial; C14 on C13 equatorial; C22 on C23 equatorial", "relative_energy_ev": 0.143}
{"conformer": "5", "shape": "O1-C2-N3-C4 -1°; C2-N3-C4-C5 -8°; O1-C2-C10-N11 -144°; C2 on C10 equatorial; C14 on C13 equatorial; C22 on C23 equatorial", "relative_energy_ev": 0.177}